Enthalpies of homolysis (computed, isolated molecules, 298.15 K, machine-learned potential, ±2 kJ/mol):

CC(=O)Nc1cc2cccc(C(C)C)c2[nH]1

bond: radicals formed, enthalpy of homolysis (kJ/mol)
C-C: C[CH]c1cccc2cc(NC(C)=O)[nH]c12 + [CH3], 316
C-N: C[C]=O + CC(C)c1cccc2cc([NH])[nH]c12, 317
N-H: CC(=O)[N]c1cc2cccc(C(C)C)c2[nH]1 + [H], 349
N-H: CC(=O)NC1=Cc2cccc(C(C)C)c2[N]1 + [H], 364
C-H: C[C](C)c1cccc2cc(NC(C)=O)[nH]c12 + [H], 364
C-C: [CH3] + CC(C)c1cccc2cc(N[C]=O)[nH]c12, 379
C-H: [CH2]C(=O)Nc1cc2cccc(C(C)C)c2[nH]1 + [H], 408
C-H: [CH2]C(C)c1cccc2cc(NC(C)=O)[nH]c12 + [H], 421
C-C: CC(=O)Nc1cc2ccc[c]c2[nH]1 + C[CH]C, 426
C-H: CC(=O)Nc1cc2cc[c]c(C(C)C)c2[nH]1 + [H], 471
C-H: CC(=O)Nc1cc2c[c]cc(C(C)C)c2[nH]1 + [H], 472
C-H: CC(=O)Nc1cc2[c]ccc(C(C)C)c2[nH]1 + [H], 474
C-N: CC([NH])=O + CC(C)c1cccc2c[c][nH]c12, 499
C-H: CC(=O)Nc1[c]c2cccc(C(C)C)c2[nH]1 + [H], 504

COc1nc(N)c(C)[nH]1

C-O: [CH3] + Cc1[nH]c([O])nc1N, 192
N-H: COC1=NC(N)=C(C)[N]1 + [H], 308
N-H: COc1nc([NH])c(C)[nH]1 + [H], 337
C-H: [CH2]c1[nH]c(OC)nc1N + [H], 372
C-H: [CH2]Oc1nc(N)c(C)[nH]1 + [H], 415
C-C: COc1nc(N)[c][nH]1 + [CH3], 416
C-N: COc1n[c]c(C)[nH]1 + [NH2], 452
C-O: C[O] + Cc1[nH][c]nc1N, 455

NCCOC(=O)NCc1ccccc1

C-C: [CH2]N + [CH2]OC(=O)NCc1ccccc1, 348
C-H: NCCOC(=O)N[CH]c1ccccc1 + [H], 348
C-N: [NH]C(=O)OCCN + [CH2]c1ccccc1, 352
C-N: [NH2] + [CH2]COC(=O)NCc1ccccc1, 366
C-H: N[CH]COC(=O)NCc1ccccc1 + [H], 374
C-O: [CH2]CN + [O]C(=O)NCc1ccccc1, 380
C-C: [CH2]NC(=O)OCCN + [c]1ccccc1, 406
C-H: NC[CH]OC(=O)NCc1ccccc1 + [H], 412
C-O: NCC[O] + O=[C]NCc1ccccc1, 417
N-H: [NH]CCOC(=O)NCc1ccccc1 + [H], 422
C-N: NCCO[C]=O + [NH]Cc1ccccc1, 427
N-H: NCCOC(=O)[N]Cc1ccccc1 + [H], 447
C-H: NCCOC(=O)NCc1c[c]ccc1 + [H], 470
C-H: NCCOC(=O)NCc1[c]cccc1 + [H], 471
C-H: NCCOC(=O)NCc1cc[c]cc1 + [H], 472